## Bonds broken and formed (computed, isolated molecules, 298.15 K, bond dissociation enthalpies in kJ/mol, from a machine-learned potential, ±2 kJ/mol)

CN(C)c1nnns1 + F (hydrogen fluoride) -> CF (fluoromethane) + CNc1nnns1: ΔH 42.1 kJ/mol
  broken: C-N in CN(C)c1nnns1 329.4, F-H in F (hydrogen fluoride) 570.3
  formed: C-F in CF (fluoromethane) 461.5, N-H in CNc1nnns1 396.1